Relaxed molecules, calculated positions (Å). Atoms in the order of the SMILES, hydrogens last

**COC(=O)c1ccc(B(O)O)[nH]1**

Double bond: C3=O4
Aromatic bonds: C5:C6, C5:N12, C6:C7, C7:C8, C8:N12

20
COC(=O)c1ccc(B(O)O)[nH]1
C -0.703 -3.428 2.230
O -0.833 -2.060 1.833
C -0.071 -1.716 0.786
O 0.672 -2.480 0.211
C -0.238 -0.316 0.416
C -1.022 0.705 0.929
C -0.760 1.846 0.150
C 0.177 1.503 -0.821
B 0.836 2.331 -1.942
O 1.741 1.678 -2.736
O 0.483 3.643 -2.072
N 0.473 0.182 -0.631
H -1.363 -3.545 3.082
H 0.325 -3.646 2.508
H -1.001 -4.088 1.420
H -1.694 0.613 1.764
H -1.194 2.823 0.263
H 2.140 2.202 -3.431
H 0.917 4.116 -2.782
H 1.118 -0.363 -1.176

**C#CCOCOCC(F)F**

Triple bond: C1#C2

18
C#CCOCOCC(F)F
C 0.152 -1.488 -2.149
C -0.696 -1.411 -1.297
C -1.760 -1.321 -0.292
O -1.925 -0.011 0.231
C -1.152 0.235 1.372
O 0.222 0.173 1.137
C 0.682 1.192 0.275
C 2.140 0.921 0.028
F 2.863 1.146 1.152
F 2.592 1.781 -0.922
H 0.898 -1.560 -2.902
H -1.561 -2.028 0.518
H -2.709 -1.588 -0.754
H -1.453 1.228 1.709
H -1.346 -0.515 2.140
H 0.571 2.178 0.734
H 0.158 1.168 -0.681
H 2.326 -0.100 -0.300

**C=C(C)[C@H]1C(=O)NC(=O)[C@@H]1c1ccncc1**

Double bonds: C1=C2, C5=O6, C8=O9
Aromatic bonds: C11:C12, C11:C16, C12:C13, C13:N14, N14:C15, C15:C16

28
C=C(C)[C@H]1C(=O)NC(=O)[C@@H]1c1ccncc1
C -0.522 1.995 1.831
C 0.186 0.865 1.847
C 0.298 -0.008 3.061
C 0.903 0.402 0.609
C 2.341 -0.035 0.863
O 3.170 0.521 1.535
N 2.549 -1.200 0.145
C 1.431 -1.692 -0.504
O 1.418 -2.657 -1.223
C 0.255 -0.813 -0.097
C -0.667 -0.426 -1.217
C -0.242 -0.328 -2.538
C -1.139 0.116 -3.502
N -2.402 0.464 -3.242
C -2.801 0.363 -1.972
C -1.983 -0.073 -0.937
H -1.067 2.323 2.705
H -0.568 2.617 0.949
H 1.322 0.001 3.438
H 0.046 -1.047 2.834
H -0.366 0.336 3.851
H 0.964 1.230 -0.101
H 3.449 -1.653 0.093
H -0.308 -1.396 0.637
H 0.759 -0.611 -2.828
H -0.830 0.192 -4.535
H -3.828 0.643 -1.773
H -2.369 -0.131 0.072